Isomers of C15H24F2, computed (isolated molecules, 298.15 K, ±1.1 kJ/mol)

isomer                                        relative enthalpy (kJ/mol)
FC(F)[C@@H]1CC[C@@H]2CC[C@@H]3CCCCC[C@@]23C1  0
FC(F)[C@@H]1CC[C@@H]2CC[C@H]3CCCCC[C@]32C1    5
FC(F)[C@@H]1CC[C@H]2CC[C@@H]3CCCCC[C@@]32C1   11
FC(F)[C@@H]1CC[C@@H]2CC[C@@H]3CCCCC[C@]23C1   31